## Bond dissociation enthalpy by substituent (calculated, gas phase, 298.15 K, ±0.02 eV)

substituent: molecule | product | bond dissociation enthalpy (eV)
cyano: N#CCC(O)CO | [CH2]C(O)CC#N + [OH] | 4.194
dihydroxyboryl: OCC(O)CB(O)O | [OH] + [CH2]C(O)CB(O)O | 4.193
fluoro: OCC(O)CF | [OH] + [CH2]C(O)CF | 4.165
propargyl: C#CCCC(O)CO | C#CCCC([CH2])O + [OH] | 4.162
4-(trifluoromethyl)phenyl: OCC(O)Cc1ccc(C(F)(F)F)cc1 | [OH] + [CH2]C(O)Cc1ccc(C(F)(F)F)cc1 | 4.183

formyl: CC(=O)OCNc1cccc(C=O)c1 | CC(=O)OCNc1[c]ccc(C=O)c1 + [H] | 4.899
dimethylamino: CC(=O)OCNc1cccc(N(C)C)c1 | CC(=O)OCNc1[c]ccc(N(C)C)c1 + [H] | 4.929
amino: CC(=O)OCNc1cccc(N)c1 | CC(=O)OCNc1[c]ccc(N)c1 + [H] | 4.924
ethynyl: C#Cc1cccc(NCOC(C)=O)c1 | C#Cc1cc[c]c(NCOC(C)=O)c1 + [H] | 4.898
mercapto: CC(=O)OCNc1cccc(S)c1 | CC(=O)OCNc1[c]ccc(S)c1 + [H] | 4.916